Reaction energies, calculated (isolated molecules, 298.15 K, ±0.7 kcal/mol)

reaction: ΔH (kcal/mol)
CC(=O)C(C)N=O + C#N ⇌ CC(N=O)C(C)(O)C#N: -10.3
CC(=O)C(CC(F)(F)F)N=O + O ⇌ CC(O)(O)C(CC(F)(F)F)N=O: -5.9
CC(=O)C(Cc1ccco1)N=O + ClCl ⇌ CC(=O)C(Cl)(Cc1ccco1)N=O + Cl: -27.2
CC(=O)CC(CCCO)N=O ⇌ CC(=O)CC(CCC=O)N=O + [H][H]: 17.8
CC(=O)CC(Cc1ccc(C#N)cc1)N=O + O ⇌ CC(=O)CC(Cc1ccc(C(N)=O)cc1)N=O: -17.5
CC(=O)CC(Cc1ccc(N)cc1)N=O + CO ⇌ COC(C)(O)CC(Cc1ccc(N)cc1)N=O: -6.1